Bonds broken and formed, calculated (gas phase, 298.15 K, bond dissociation enthalpies in kJ/mol, ±2 kJ/mol)

COc1ncccn1 + OO -> COc1ncc(O)cn1 + O; broken C-H in COc1ncccn1 484.9, O-O in OO 209.5; formed C-O in COc1ncc(O)cn1 463.5, H-O in O 496.4; ΔH 694.4 - 959.9 = -265.5 kJ/mol

Cc1nccc(S)n1 + F -> Cc1nccc(F)n1 + S; broken C-S in Cc1nccc(S)n1 355.0, F-H in F 570.3; formed C-F in Cc1nccc(F)n1 526.9, S-H in S 380.5; ΔH 925.3 - 907.4 = 17.9 kJ/mol

ClCc1ccncn1 + CCl -> CCc1ccncn1 + ClCl; broken C-Cl in ClCc1ccncn1 301.9, C-Cl in CCl 349.7; formed C-C in CCc1ccncn1 335.1, Cl-Cl in ClCl 242.0; ΔH 651.6 - 577.1 = 74.5 kJ/mol